Bonds broken and formed (computed, gas phase, 298.15 K, bond dissociation enthalpies in kJ/mol, ±2 kJ/mol):

CC(O)(O)CCCO + water (O) -> CC(O)(O)CO + ethanol (CCO): ΔH 44.7 kJ/mol
  broken: C-C in CC(O)(O)CCCO 386.9, O-H in water (O) 496.4
  formed: C-O in CC(O)(O)CO 412.3, C-H in ethanol (CCO) 426.3

CC(C)(C)Cl + hydrogen peroxide (OO) -> CC(C)(Cl)CO + water (O): ΔH -261.1 kJ/mol
  broken: C-H in CC(C)(C)Cl 425.3, O-O in hydrogen peroxide (OO) 209.5
  formed: C-O in CC(C)(Cl)CO 399.5, H-O in water (O) 496.4

COS(=O)(=O)OCC=O + hydrogen ([H][H]) -> O=CCOS(=O)(=O)O + methane (C): ΔH -106.7 kJ/mol
  broken: O-C in COS(=O)(=O)OCC=O 372.0, H-H in hydrogen ([H][H]) 435.4
  formed: O-H in O=CCOS(=O)(=O)O 476.1, C-H in methane (C) 438.0